**Geometry and vibrations (calculated, gas phase, Å, at the energy minimum)**

**CC(C)(CN)c1ncc(CN)c(S(N)(=O)=O)n1, C9H17N5O2S**

Harmonic vibrations (cm^-1): 9, 30, 57, 105, 107, 130, 142, 167, 202, 211, 218, 227, 252, 261, 263, 277, 305, 318, 332, 335, 352, 403, 430, 446, 472, 491, 523, 553, 565, 589, 674, 681, 716, 745, 825, 833, 868, 890, 900, 908, 915, 924, 960, 979, 983, 1042, 1095, 1104, 1106, 1123, 1140, 1159, 1197, 1205, 1217, 1227, 1254, 1286, 1335, 1364, 1373, 1390, 1394, 1401, 1409, 1414, 1428, 1462, 1486, 1494, 1502, 1505, 1507, 1524, 1577, 1604, 1618, 1655, 1666, 3020, 3030, 3043, 3057, 3076, 3109, 3116, 3116, 3120, 3141, 3154, 3503, 3515, 3533, 3593, 3600, 3641
Zero-point energy: 736.9 kJ/mol
Entropy at 298.15 K (vibrations below 60 cm^-1 counted as 60): 563.6 J/(mol K)
Rotational constants (GHz): 0.706, 0.294, 0.241

34
CC(C)(CN)c1ncc(CN)c(S(N)(=O)=O)n1 C9H17N5O2S
C 0.828 -3.012 -0.710
C 1.590 -1.906 1.405
O -1.846 2.969 1.910
H -1.068 -2.125 2.030
H -0.464 -3.720 1.564
C 0.418 -2.095 0.445
N 1.876 -2.411 -1.532
S -0.502 2.791 1.474
H 2.367 -3.124 -2.051
H -1.615 -2.872 0.521
H 0.022 3.293 -2.794
H 0.103 4.095 -1.373
O 0.230 3.853 0.862
C -1.024 0.462 -1.748
H 1.341 2.152 2.517
C -0.523 1.433 0.304
C -0.067 -0.761 -0.085
N -0.525 3.791 -2.106
H -1.420 0.485 -2.758
C -1.042 1.618 -0.976
H -2.078 3.483 -0.766
H -0.037 1.479 3.195
N -0.543 -0.710 -1.331
H 1.224 -3.927 -0.265
H 1.313 -1.263 2.237
H 2.443 -1.473 0.886
C -1.550 2.925 -1.537
N 0.366 2.290 2.746
H 1.886 -2.877 1.803
C -0.760 -2.741 1.185
H 1.450 -1.793 -2.210
H -0.063 -3.283 -1.284
H -2.278 2.693 -2.316
N -0.051 0.282 0.758

**C=C(C)[C@H]1N[C@H]1C1CC1, C8H13N**

Harmonic vibrations (cm^-1): 48, 64, 114, 186, 190, 270, 279, 366, 391, 467, 534, 603, 731, 758, 798, 832, 845, 906, 910, 927, 934, 963, 985, 996, 1028, 1048, 1070, 1071, 1074, 1136, 1153, 1186, 1203, 1223, 1242, 1267, 1285, 1334, 1408, 1435, 1450, 1474, 1487, 1492, 1501, 1528, 1707, 3026, 3084, 3110, 3121, 3129, 3140, 3146, 3148, 3191, 3227, 3241, 3246, 3530
Zero-point energy: 509.8 kJ/mol
Entropy at 298.15 K (vibrations below 60 cm^-1 counted as 60): 400.4 J/(mol K)
Rotational constants (GHz): 2.601, 1.115, 0.965

22
C=C(C)[C@H]1N[C@H]1C1CC1 C8H13N
H -0.741 2.419 1.286
C 0.100 -0.848 0.850
C -1.017 -0.908 -0.124
H 1.488 0.742 -1.712
H 0.000 -2.432 -1.375
H 1.993 0.154 1.278
C 0.791 1.557 0.140
H 1.545 2.511 -1.632
C -1.856 -2.152 -0.189
N -0.070 0.058 1.996
H 0.581 -1.803 1.042
H -1.301 -1.506 -2.248
H -1.522 0.033 -0.286
C -0.896 -1.833 -1.303
H -0.223 3.360 -0.233
C 0.963 0.357 0.998
C -0.108 2.502 0.414
H 2.737 1.533 -0.765
H 0.355 -0.336 2.826
H -2.912 -2.042 -0.378
C 1.688 1.596 -1.061
H -1.595 -2.962 0.477

**O=C(CCc1ccccc1)Nc1ccccc1, C15H15NO**

Harmonic vibrations (cm^-1): 21, 25, 37, 46, 81, 98, 176, 181, 271, 306, 350, 358, 380, 411, 413, 499, 515, 538, 560, 573, 624, 628, 666, 703, 714, 742, 766, 767, 782, 839, 844, 863, 908, 919, 934, 960, 982, 990, 1001, 1003, 1007, 1017, 1019, 1028, 1050, 1052, 1100, 1109, 1148, 1173, 1174, 1199, 1200, 1206, 1232, 1265, 1279, 1325, 1336, 1351, 1357, 1366, 1376, 1472, 1487, 1489, 1499, 1533, 1535, 1566, 1631, 1647, 1653, 1654, 1756, 3051, 3054, 3106, 3125, 3163, 3166, 3173, 3185, 3186, 3195, 3196, 3207, 3209, 3251, 3612
Zero-point energy: 697.7 kJ/mol
Entropy at 298.15 K (vibrations below 60 cm^-1 counted as 60): 506.8 J/(mol K)
Rotational constants (GHz): 0.708, 0.382, 0.279

32
O=C(CCc1ccccc1)Nc1ccccc1 C15H15NO
H 1.371 1.105 1.500
C 1.039 0.097 1.714
C -2.149 1.238 1.414
H 1.110 2.274 -4.228
C 0.884 1.407 -3.624
C 1.452 0.178 -3.937
H 2.121 0.083 -4.779
H -0.561 1.980 2.661
C -1.426 1.573 0.126
H 2.045 -3.123 1.380
C 0.019 1.547 -2.544
H 2.810 -0.813 0.921
H 0.076 -1.662 -1.443
C -0.632 -1.407 2.554
H 1.584 -1.894 -3.378
H -1.683 0.902 3.487
C 0.295 -0.804 -2.067
C -0.275 0.433 -1.759
H -0.415 2.502 -2.301
H -2.815 2.068 1.636
H -2.744 0.330 1.306
H -0.164 -3.497 2.434
C -0.211 -0.101 2.300
C 1.416 -2.282 1.635
N -1.148 0.484 -0.657
C 0.174 -2.492 2.225
C 1.150 -0.931 -3.152
H -1.598 -1.574 3.015
C 1.848 -0.984 1.382
O -1.093 2.711 -0.144
C -1.134 1.059 2.558
H -1.344 -0.408 -0.234

**COC(=O)/C=C/C=N/OC(F)(F)F, C6H6F3NO3**

Harmonic vibrations (cm^-1): 29, 51, 55, 74, 138, 148, 150, 176, 215, 264, 276, 348, 352, 446, 455, 468, 541, 626, 650, 707, 727, 747, 884, 905, 941, 974, 1008, 1017, 1047, 1173, 1186, 1213, 1228, 1253, 1260, 1290, 1295, 1343, 1385, 1479, 1497, 1508, 1645, 1699, 1786, 3068, 3145, 3152, 3186, 3197, 3200
Zero-point energy: 332.6 kJ/mol
Entropy at 298.15 K (vibrations below 60 cm^-1 counted as 60): 481.3 J/(mol K)
Rotational constants (GHz): 3.477, 0.203, 0.199

19
COC(=O)/C=C/C=N/OC(F)(F)F C6H6F3NO3
F 2.939 1.833 3.652
H -3.914 -1.073 -2.655
O -2.077 -1.772 -1.988
O -2.770 -0.275 -0.458
H -0.747 0.747 0.750
C -0.025 0.172 0.186
F 4.758 2.137 2.540
C -1.882 -0.864 -1.020
C -0.437 -0.693 -0.749
N 1.697 1.212 1.382
H -3.449 -2.740 -3.102
H -3.991 -2.361 -1.442
H 2.139 -0.188 -0.066
C 1.379 0.368 0.475
C -3.455 -1.997 -2.314
H 0.255 -1.285 -1.332
O 3.103 1.248 1.503
C 3.440 2.152 2.469
F 3.037 3.378 2.171

**COC(=O)/C=C\C=N/OC(F)(F)F, C6H6F3NO3**

Harmonic vibrations (cm^-1): 23, 33, 49, 81, 117, 150, 150, 173, 208, 278, 323, 368, 431, 440, 497, 509, 592, 625, 649, 729, 733, 779, 851, 890, 914, 962, 984, 1022, 1038, 1116, 1186, 1217, 1240, 1252, 1253, 1280, 1296, 1331, 1440, 1481, 1497, 1507, 1641, 1692, 1778, 3070, 3153, 3187, 3203, 3221, 3233
Zero-point energy: 334.2 kJ/mol
Entropy at 298.15 K (vibrations below 60 cm^-1 counted as 60): 476.9 J/(mol K)
Rotational constants (GHz): 3.086, 0.243, 0.235

19
COC(=O)/C=C\C=N/OC(F)(F)F C6H6F3NO3
N -2.059 -0.489 -1.185
O 1.924 0.504 -0.930
C 4.152 1.037 0.331
C -0.894 -0.209 -0.730
F -4.678 -0.046 -1.382
H -1.284 -0.353 1.398
O 2.956 0.718 1.052
H 0.901 0.176 2.189
O -2.968 -0.736 -0.123
F -4.152 -2.123 -1.410
H 4.912 1.197 1.086
C -4.185 -1.037 -0.654
H 4.425 0.215 -0.325
H 4.004 1.934 -0.264
F -4.990 -1.255 0.373
C 0.718 0.153 1.124
H -0.162 -0.011 -1.498
C 1.892 0.468 0.276
C -0.512 -0.144 0.673

**COC(=O)/C=C\C=N\OC(F)(F)F, C6H6F3NO3**

Harmonic vibrations (cm^-1): 26, 38, 66, 72, 141, 146, 161, 174, 226, 248, 313, 356, 414, 431, 464, 475, 577, 626, 653, 704, 718, 774, 848, 900, 921, 998, 1011, 1020, 1039, 1132, 1186, 1217, 1231, 1248, 1261, 1268, 1296, 1339, 1449, 1482, 1497, 1507, 1630, 1691, 1776, 3068, 3152, 3186, 3186, 3201, 3215
Zero-point energy: 333.5 kJ/mol
Entropy at 298.15 K (vibrations below 60 cm^-1 counted as 60): 477.7 J/(mol K)
Rotational constants (GHz): 2.660, 0.242, 0.231

19
COC(=O)/C=C\C=N\OC(F)(F)F C6H6F3NO3
C 1.141 -0.916 -4.161
O 0.817 0.495 1.627
C -1.279 -0.249 -0.340
F 0.647 -2.132 -4.342
C -0.015 -0.278 -1.053
C -0.361 0.429 1.886
N -0.082 -0.596 -2.292
H -2.443 0.051 1.379
H 0.919 -0.043 -0.560
H -0.448 1.237 4.992
C 0.110 1.062 4.081
H -2.147 -0.503 -0.934
F 2.377 -0.882 -4.622
O -0.866 0.691 3.100
F 0.398 -0.067 -4.856
H 0.633 1.961 3.768
H 0.830 0.259 4.215
C -1.450 0.061 0.955
O 1.217 -0.579 -2.842